## Effects of one substituent (calculated, isolated molecules, 298.15 K, from a machine-learned potential, ±0.6 kcal/mol)

### Bond dissociation enthalpy

substituent: molecule | product | bond dissociation enthalpy (kcal/mol)
- 4-(trifluoromethyl)phenyl: C#CCC(CN)c1ccc(C(F)(F)F)cc1 | C#C[CH2] + NC[CH]c1ccc(C(F)(F)F)cc1 | 67.2
- 4-nitrophenyl: C#CCC(CN)c1ccc([N+](=O)[O-])cc1 | C#C[CH2] + NC[CH]c1ccc([N+](=O)[O-])cc1 | 66.3
- H: C#CCCCN | C#C[CH2] + [CH2]CN | 79.2
- fluoro: C#CCC(F)CN | C#C[CH2] + NC[CH]F | 81.1
- amino: C#CCC(N)CN | C#C[CH2] + N[CH]CN | 71.9
- 4-fluorophenyl: C#CCC(CN)c1ccc(F)cc1 | C#C[CH2] + NC[CH]c1ccc(F)cc1 | 67.6

substituent: molecule | product | bond dissociation enthalpy (kcal/mol)
- isopropyl: CC(C)C(N)C(=O)NCS(C)(=O)=O | CC(C)[C](N)C(=O)NCS(C)(=O)=O + [H] | 85.3
- nitro: CS(=O)(=O)CNC(=O)C(N)[N+](=O)[O-] | CS(=O)(=O)CNC(=O)[C](N)[N+](=O)[O-] + [H] | 76.6
- tert-butyl: CC(C)(C)C(N)C(=O)NCS(C)(=O)=O | CC(C)(C)[C](N)C(=O)NCS(C)(=O)=O + [H] | 83.8
- cyclopropyl: CS(=O)(=O)CNC(=O)C(N)C1CC1 | CS(=O)(=O)CNC(=O)[C](N)C1CC1 + [H] | 83.0
- acetyl: CC(=O)C(N)C(=O)NCS(C)(=O)=O | CC(=O)[C](N)C(=O)NCS(C)(=O)=O + [H] | 78.1
- methylsulfonyl: CS(=O)(=O)CNC(=O)C(N)S(C)(=O)=O | CS(=O)(=O)CNC(=O)[C](N)S(C)(=O)=O + [H] | 82.9
- ethyl: CCC(N)C(=O)NCS(C)(=O)=O | CC[C](N)C(=O)NCS(C)(=O)=O + [H] | 81.6
- allyl: C=CCC(N)C(=O)NCS(C)(=O)=O | C=CC[C](N)C(=O)NCS(C)(=O)=O + [H] | 81.9
- methoxy: COC(N)C(=O)NCS(C)(=O)=O | CO[C](N)C(=O)NCS(C)(=O)=O + [H] | 82.9
- carboxy: CS(=O)(=O)CNC(=O)C(N)C(=O)O | CS(=O)(=O)CNC(=O)[C](N)C(=O)O + [H] | 73.7
- mercapto: CS(=O)(=O)CNC(=O)C(N)S | CS(=O)(=O)CNC(=O)[C](N)S + [H] | 82.1
- methyl: CC(N)C(=O)NCS(C)(=O)=O | C[C](N)C(=O)NCS(C)(=O)=O + [H] | 81.6
- bromo: CS(=O)(=O)CNC(=O)C(N)Br | CS(=O)(=O)CNC(=O)[C](N)Br + [H] | 86.1
- dimethylamino: CN(C)C(N)C(=O)NCS(C)(=O)=O | CN(C)[C](N)C(=O)NCS(C)(=O)=O + [H] | 81.1
- trifluoromethyl: CS(=O)(=O)CNC(=O)C(N)C(F)(F)F | CS(=O)(=O)CNC(=O)[C](N)C(F)(F)F + [H] | 87.9
- cyano: CS(=O)(=O)CNC(=O)C(N)C#N | CS(=O)(=O)CNC(=O)[C](N)C#N + [H] | 80.4
- hydroxymethyl: CS(=O)(=O)CNC(=O)C(N)CO | CS(=O)(=O)CNC(=O)[C](N)CO + [H] | 88.1
- carbamoyl: CS(=O)(=O)CNC(=O)C(N)C(N)=O | CS(=O)(=O)CNC(=O)[C](N)C(N)=O + [H] | 79.0
- chloro: CS(=O)(=O)CNC(=O)C(N)Cl | CS(=O)(=O)CNC(=O)[C](N)Cl + [H] | 83.1
- methylthio: CSC(N)C(=O)NCS(C)(=O)=O | CS[C](N)C(=O)NCS(C)(=O)=O + [H] | 78.5

### Exchange of bromine for amino with N

substituent: molecule | product | reaction enthalpy (kcal/mol)
- cyclobutyl: CC(C)(C)C(Br)CC1CCC1 | CC(C)(C)C(N)CC1CCC1 + Br | 6.5
- methyl: CCC(Br)C(C)(C)C | CCC(N)C(C)(C)C + Br | 6.3
- H: CC(Br)C(C)(C)C | CC(N)C(C)(C)C + Br | 5.7
- mercapto: CC(C)(C)C(Br)CS | CC(C)(C)C(N)CS + Br | 4.4
- hydroxymethyl: CC(C)(C)C(Br)CCO | CC(C)(C)C(N)CCO + Br | 3.7
- 2-furyl: CC(C)(C)C(Br)Cc1ccco1 | CC(C)(C)C(N)Cc1ccco1 + Br | 4.2